# Calculated geometry of Cc1ccc(C[C@@H](Br)[N+](=O)[O-])cc1, C9H10BrNO2 (isolated molecules, Å, at the energy minimum)

Rotational constants (GHz): 1.500, 0.270, 0.251

23
Cc1ccc(C[C@@H](Br)[N+](=O)[O-])cc1 C9H10BrNO2
C -0.1021 2.6554 -1.0176
H -1.0666 2.3460 -1.4016
C 1.1328 -0.1621 0.3419
H -2.3584 -1.6976 0.8900
C -0.2763 -2.1194 0.5891
C 0.1790 2.1754 0.3913
C 0.0322 0.6792 0.4896
C -1.2239 0.1069 0.6861
N 0.9095 2.0931 -1.9840
C -1.3749 -1.2726 0.7358
O 2.0853 2.1707 -1.6749
H 0.3237 -4.1176 0.0776
H -0.5361 2.6756 1.0435
Br -0.0171 4.5777 -1.1541
C 0.9767 -1.5427 0.3913
H 1.1796 2.4977 0.6728
H -1.4154 -3.9193 0.3041
O 0.4662 1.5914 -3.0023
H 2.1134 0.2649 0.1787
H -0.3425 -3.9568 1.6980
H 1.8431 -2.1799 0.2698
C -0.4371 -3.6108 0.6680
H -2.0911 0.7448 0.8069